**Calculated electron affinities of radicals (isolated molecules, 298.15 K, machine-learned potential, ±0.02 eV)**

radical: anion | electron affinity (eV)
[NH]Cc1ncc(O)cn1: [NH-]Cc1ncc(O)cn1 | 0.944
[NH]c1cnc(N)nc1: [NH-]c1cnc(N)nc1 | 1.658
[NH]c1ncc(N)cn1: [NH-]c1ncc(N)cn1 | 2.016
[NH]c1cncnc1: [NH-]c1cncnc1 | 2.161
[NH]c1cnc(S)nc1: [NH-]c1cnc(S)nc1 | 2.184
[NH]c1cnc(F)nc1: [NH-]c1cnc(F)nc1 | 2.261
Nc1ncc(C[O])cn1: Nc1ncc(C[O-])cn1 | 2.397
[NH]c1cnc(Br)nc1: [NH-]c1cnc(Br)nc1 | 2.487
[NH]c1ncc(CO)cn1: [NH-]c1ncc(CO)cn1 | 2.664
NCc1ncc([O])cn1: NCc1ncc([O-])cn1 | 2.896
[NH]c1ncc(C=O)cn1: [NH-]c1ncc(C=O)cn1 | 3.269